## Bond dissociation enthalpy by substituent, calculated (isolated molecules, 298.15 K, from a machine-learned potential, ±2 kJ/mol)

{"substituent": "hydroxymethyl", "molecule": "N#Cc1cccc(CO)c1", "product": "N#Cc1c[c]cc(CO)c1 + [H]", "bond_dissociation_enthalpy_kj_per_mol": 474.2}
{"substituent": "methoxy", "molecule": "COc1cccc(C#N)c1", "product": "COc1c[c]cc(C#N)c1 + [H]", "bond_dissociation_enthalpy_kj_per_mol": 474.2}
{"substituent": "H", "molecule": "N#Cc1ccccc1", "product": "N#Cc1c[c]ccc1 + [H]", "bond_dissociation_enthalpy_kj_per_mol": 474.4}
{"substituent": "chloromethyl", "molecule": "N#Cc1cccc(CCl)c1", "product": "N#Cc1c[c]cc(CCl)c1 + [H]", "bond_dissociation_enthalpy_kj_per_mol": 475.3}
{"substituent": "trifluoromethyl", "molecule": "N#Cc1cccc(C(F)(F)F)c1", "product": "N#Cc1c[c]cc(C(F)(F)F)c1 + [H]", "bond_dissociation_enthalpy_kj_per_mol": 477.4}

{"substituent": "methyl", "molecule": "CC1CN(CN)CCO1", "product": "CC1CN(CN)C[CH]O1 + [H]", "bond_dissociation_enthalpy_kj_per_mol": 405.8}
{"substituent": "methoxycarbonyl", "molecule": "COC(=O)C1CN(CN)CCO1", "product": "COC(=O)C1CN(CN)C[CH]O1 + [H]", "bond_dissociation_enthalpy_kj_per_mol": 409.5}
{"substituent": "methoxy", "molecule": "COC1CN(CN)CCO1", "product": "COC1CN(CN)C[CH]O1 + [H]", "bond_dissociation_enthalpy_kj_per_mol": 412.5}
{"substituent": "carboxy", "molecule": "NCN1CCOC(C(=O)O)C1", "product": "NCN1C[CH]OC(C(=O)O)C1 + [H]", "bond_dissociation_enthalpy_kj_per_mol": 413.3}
{"substituent": "chloro", "molecule": "NCN1CCOC(Cl)C1", "product": "NCN1C[CH]OC(Cl)C1 + [H]", "bond_dissociation_enthalpy_kj_per_mol": 413.9}